Deprotonation enthalpies (calculated, isolated molecules, 298.15 K, ±0.5 kcal/mol):

Cc1coc(N)n1

| ion formed | atom | deprotonation enthalpy (kcal/mol) |
| --- | --- | --- |
| Cc1coc([NH-])n1 | N | 358.1 |

CN(C)C1CC(C(N)=O)C(=O)O1

| ion formed | atom | deprotonation enthalpy (kcal/mol) |
| --- | --- | --- |
| CN(C)C1C[C-](C(N)=O)C(=O)O1 | C | 340.7 |
| CN(C)C1CC(C([NH-])=O)C(=O)O1 | N | 353.1 |